Calculated geometry of CO/C(CNC(C)=O)=N/CS, C6H12N2O2S (isolated molecules, Å, at the energy minimum)

23
CO/C(CNC(C)=O)=N/CS C6H12N2O2S
H 3.3098 -0.9072 0.7941
C 0.2254 -1.8921 -1.5121
N -0.8372 1.4961 0.1208
C 0.1149 0.9666 -0.8328
C -1.9997 0.8306 0.3642
H 1.9988 -1.2339 1.9337
H 3.0923 0.1541 2.2165
C 2.5902 -0.4489 1.4680
H -3.8696 1.4021 1.1835
O -2.3449 -0.1310 -0.3018
C -2.8322 1.3616 1.5024
C 0.9905 -0.0986 -0.2167
H 0.7537 1.7765 -1.1789
H -0.7961 -1.5109 -1.4634
N 1.0824 -1.3314 -0.4883
S 0.7979 -1.5454 -3.2040
O 1.7452 0.4539 0.7560
H 0.1993 -2.9680 -1.3773
H -0.5110 2.1588 0.8003
H -2.7636 0.6625 2.3341
H 2.0006 -2.1126 -3.0568
H -0.4333 0.5713 -1.6795
H -2.5133 2.3459 1.8379

Rotational constants (GHz): 1.109, 0.647, 0.468